# Computed proton affinities (isolated molecules, 298.15 K, machine-learned potential, ±2 kJ/mol)

## NCCCc1cccc(-c2ccccc2)c1

ion formed	atom	proton affinity (kJ/mol)
[NH3+]CCCc1cccc(-c2ccccc2)c1	N	958.9

## CC(C)(C)CCO

ion formed	atom	proton affinity (kJ/mol)
CC(C)(C)CC[OH2+]	O	804.3

## CC(=O)NC=C=CCc1ccncc1

ion formed	atom	proton affinity (kJ/mol)
CC(=O)NC=C=CCc1cc[nH+]cc1	N	981.9
CC(=[OH+])NC=C=CCc1ccncc1	O	908.2

## COCSCS

ion formed	atom	proton affinity (kJ/mol)
C[OH+]CSCS	O	836.4
COC[SH+]CS	S	823.0
COCSC[SH2+]	S	821.5